Calculated bond dissociation enthalpies (gas phase, 298.15 K, some bonds left out, ±0.5 kcal/mol)

**CC(=O)CC(=O)OCCc1ccccc1**

bond: radicals formed, bond dissociation enthalpy (kcal/mol)
C-H: CC(=O)CC(=O)OCCc1[c]cccc1 + [H] (hydrogen atom), 112.8
C-H: CC(=O)CC(=O)OCCc1c[c]ccc1 + [H] (hydrogen atom), 112.1
C-H: CC(=O)CC(=O)OCCc1cc[c]cc1 + [H] (hydrogen atom), 111.8
C-C: [CH2]COC(=O)CC(C)=O + [c]1ccccc1 (phenyl radical), 104.6
C-O: CC(=O)C[C]=O + [O]CCc1ccccc1, 100.7
C-H: CC(=O)CC(=O)O[CH]Cc1ccccc1 + [H] (hydrogen atom), 99.5
C-H: [CH2]C(=O)CC(=O)OCCc1ccccc1 + [H] (hydrogen atom), 95.2
C-H: CC(=O)[CH]C(=O)OCCc1ccccc1 + [H] (hydrogen atom), 93.1
C-O: CC(=O)CC([O])=O + [CH2]Cc1ccccc1, 92.1
C-H: CC(=O)CC(=O)OC[CH]c1ccccc1 + [H] (hydrogen atom), 88.5
C-C: [CH2]C(C)=O + O=[C]OCCc1ccccc1, 86.7
C-C: [CH3] (methyl radical) + O=[C]CC(=O)OCCc1ccccc1, 85.7
C-C: [CH2]OC(=O)CC(C)=O + [CH2]c1ccccc1 (benzyl radical), 79.0
C-C: C[C]=O (acetyl radical) + [CH2]C(=O)OCCc1ccccc1, 78.7

**CC(=O)c1c[nH]c(CO)n1**

C-H: CC(=O)c1[c][nH]c(CO)n1 + [H] (hydrogen atom), 121.7
C-C: CC(=O)c1c[nH][c]n1 + [CH2]O, 106.4
C-C: C[C]=O (acetyl radical) + OCc1n[c]c[nH]1, 105.8
O-H: CC(=O)c1c[nH]c(C[O])n1 + [H] (hydrogen atom), 105.2
C-H: [CH2]C(=O)c1c[nH]c(CO)n1 + [H] (hydrogen atom), 95.9
N-H: CC(=O)C1=C[N]C(CO)=N1 + [H] (hydrogen atom), 95.6
C-C: [CH3] (methyl radical) + O=[C]c1c[nH]c(CO)n1, 87.4
C-H: CC(=O)c1c[nH]c([CH]O)n1 + [H] (hydrogen atom), 84.8
C-O: [CH2]c1nc(C(C)=O)c[nH]1 + [OH] (hydroxyl radical), 82.3

**C=CC1CCCC(C(=O)O)C1**

C-H: [CH]=CC1CCCC(C(=O)O)C1 + [H] (hydrogen atom), 111.1
C-O: C=CC1CCCC([C]=O)C1 + [OH] (hydroxyl radical), 109.1
O-H: C=CC1CCCC(C([O])=O)C1 + [H] (hydrogen atom), 109.1
C-H: C=[C]C1CCCC(C(=O)O)C1 + [H] (hydrogen atom), 108.0
C-H: C=CC1CC[CH]C(C(=O)O)C1 + [H] (hydrogen atom), 100.2
C-H: C=CC1[CH]C(C(=O)O)CCC1 + [H] (hydrogen atom), 100.1
C-C: [CH]=C (vinyl radical) + O=C(O)C1C[CH]CCC1, 99.8
C-H: C=CC1[CH]CCC(C(=O)O)C1 + [H] (hydrogen atom), 99.7
C-H: C=CC1C[CH]CC(C(=O)O)C1 + [H] (hydrogen atom), 99.0
C-C: C=CC1C[CH]CCC1 + O=[C]O, 91.8
C-H: C=CC1CCC[C](C(=O)O)C1 + [H] (hydrogen atom), 90.7
C-H: C=C[C]1CCCC(C(=O)O)C1 + [H] (hydrogen atom), 83.8

**COC(CP(C)C)=NCCC#N**

C-C: [CH2]CN=C(CP(C)C)OC + [C]#N, 122.5
C-H: [CH2]OC(CP(C)C)=NCCC#N + [H] (hydrogen atom), 99.2
C-H: [CH2]P(C)CC(=NCCC#N)OC + [H] (hydrogen atom), 98.1
C-O: C[O] (methoxy radical) + CP(C)C[C]=NCCC#N, 97.1
C-H: COC(CP(C)C)=NC[CH]C#N + [H] (hydrogen atom), 93.9
C-C: CO[C]=NCCC#N + [CH2]P(C)C, 91.3
C-H: COC([CH]P(C)C)=NCCC#N + [H] (hydrogen atom), 90.0
C-H: COC(CP(C)C)=N[CH]CC#N + [H] (hydrogen atom), 89.1
C-N: COC(=[N])CP(C)C + [CH2]CC#N, 82.3
C-P: COC(C[P]C)=NCCC#N + [CH3] (methyl radical), 73.9
C-O: [CH3] (methyl radical) + CP(C)CC([O])=NCCC#N, 73.6
C-C: [CH2]N=C(CP(C)C)OC + [CH2]C#N, 73.4
C-P: [CH2]C(=NCCC#N)OC + C[P]C, 68.0

**COCC=CC=CCC(=O)O**

C-C: [CH]=CCOC + [CH]=CCC(=O)O, 117.2
C-H: COCC=CC=[C]CC(=O)O + [H] (hydrogen atom), 110.3
C-H: COC[C]=CC=CCC(=O)O + [H] (hydrogen atom), 110.2
O-H: COCC=CC=CCC([O])=O + [H] (hydrogen atom), 109.4
C-O: COCC=CC=CC[C]=O + [OH] (hydroxyl radical), 109.1
C-H: COCC=C[C]=CCC(=O)O + [H] (hydrogen atom), 103.9
C-H: COCC=[C]C=CCC(=O)O + [H] (hydrogen atom), 100.9
C-C: [CH2]OC + [CH]=CC=CCC(=O)O, 98.1
C-C: [CH]=CC=CCOC + [CH2]C(=O)O, 97.7
C-H: [CH2]OCC=CC=CCC(=O)O + [H] (hydrogen atom), 96.2
C-O: [CH3] (methyl radical) + [O]CC=CC=CCC(=O)O, 84.0
C-H: COCC=CC=C[CH]C(=O)O + [H] (hydrogen atom), 77.9
C-H: CO[CH]C=CC=CCC(=O)O + [H] (hydrogen atom), 75.9
C-C: [CH2]C=CC=CCOC + O=[C]O, 72.4
C-O: C[O] (methoxy radical) + [CH2]C=CC=CCC(=O)O, 65.2

**O=[N+]([O-])C1CN(Cc2ccccc2)CCO1**

C-H: O=[N+]([O-])C1CN(Cc2cc[c]cc2)CCO1 + [H] (hydrogen atom), 112.9
C-H: O=[N+]([O-])C1CN(Cc2c[c]ccc2)CCO1 + [H] (hydrogen atom), 112.7
C-H: O=[N+]([O-])C1CN(Cc2[c]cccc2)CCO1 + [H] (hydrogen atom), 112.6
C-H: O=[N+]([O-])C1CN(Cc2ccccc2)C[CH]O1 + [H] (hydrogen atom), 98.9
C-C: [CH2]N1CCOC([N+](=O)[O-])C1 + [c]1ccccc1 (phenyl radical), 96.9
C-H: O=[N+]([O-])C1CN(Cc2ccccc2)[CH]CO1 + [H] (hydrogen atom), 94.5
C-H: O=[N+]([O-])C1CN([CH]c2ccccc2)CCO1 + [H] (hydrogen atom), 85.2
C-N: O=[N+]([O-])C1C[N]CCO1 + [CH2]c1ccccc1 (benzyl radical), 71.6
C-N: O=[N+][O-] + [CH]1CN(Cc2ccccc2)CCO1, 60.9

**COC(=O)CC(N)CO**

O-H: COC(=O)CC(N)C[O] + [H] (hydrogen atom), 106.8
N-H: COC(=O)CC([NH])CO + [H] (hydrogen atom), 101.4
C-O: C[O] (methoxy radical) + NC(CO)C[C]=O, 101.0
C-H: [CH2]OC(=O)CC(N)CO + [H] (hydrogen atom), 99.5
C-O: [CH2]C(N)CC(=O)OC + [OH] (hydroxyl radical), 96.8
C-H: COC(=O)[CH]C(N)CO + [H] (hydrogen atom), 95.5
C-C: CO[C]=O + [CH2]C(N)CO, 95.0
C-H: COC(=O)CC(N)[CH]O + [H] (hydrogen atom), 93.9
C-H: COC(=O)C[C](N)CO + [H] (hydrogen atom), 92.4
C-O: [CH3] (methyl radical) + NC(CO)CC([O])=O, 88.6
C-N: COC(=O)C[CH]CO + [NH2] (amino radical), 88.2
C-C: COC(=O)C[CH]N + [CH2]O, 82.0
C-C: [CH2]C(=O)OC + N[CH]CO, 81.9